Reaction enthalpies from bond strengths (computed, gas phase, 298.15 K, bond dissociation enthalpies in kJ/mol, ±2 kJ/mol):

CC(=O)OC1COC(C(C)=O)C1 + Cl → CCl + CC(=O)OC1COC(C=O)C1; broken C-C in CC(=O)OC1COC(C(C)=O)C1 363.2, Cl-H in Cl 431.1; formed C-Cl in CCl 349.7, C-H in CC(=O)OC1COC(C=O)C1 379.2; ΔH 794.3 - 728.9 = 65.4 kJ/mol

CC(=O)OC1COC(C(C)C)C1 + F → CF + CCC1CC(OC(C)=O)CO1; broken C-C in CC(=O)OC1COC(C(C)C)C1 375.7, F-H in F 570.3; formed C-F in CF 461.5, C-H in CCC1CC(OC(C)=O)CO1 418.9; ΔH 946.0 - 880.4 = 65.6 kJ/mol

CC(=O)OC1COC(C=O)C1 + F → CC(=O)F + O=CC1CC(O)CO1; broken C-O in CC(=O)OC1COC(C=O)C1 421.4, F-H in F 570.3; formed C-F in CC(=O)F 509.2, O-H in O=CC1CC(O)CO1 444.2; ΔH 991.7 - 953.4 = 38.3 kJ/mol